One bond to hydrogen stretched or pressed, calculated positions (Å) and forces (eV/Å, ±0.009). Atoms in the order of the SMILES, hydrogens last

| molecule | bond | relaxed length (Å) | length (Å) | force on H, away from its neighbour (eV/Å) | energy above the relaxed shape (eV) |
| --- | --- | --- | --- | --- | --- |
| OB(O)CSCc1ccco1 | C6–H17 | 1.090 | 1.003 | 3.702 | 0.147 |
| C#CC/C(O)=C/c1ccco1 | C6–H16 | 1.079 | 1.295 | -4.283 | 0.563 |
| C=CC/C=C\OP(=O)(O)O | C1–H11 | 1.082 | 1.191 | -2.773 | 0.166 |

# OB(O)CSCc1ccco1

| atom | x (Å) | y (Å) | z (Å) | Fx (eV/Å) | Fy (eV/Å) | Fz (eV/Å) |
| --- | --- | --- | --- | --- | --- | --- |
| O1 | 0.546 | -1.223 | 1.586 | 0.015 | 0.035 | 0.024 |
| B2 | -0.704 | -1.304 | 1.060 | -0.013 | -0.011 | -0.018 |
| O3 | -1.083 | -2.440 | 0.411 | -0.017 | 0.030 | 0.008 |
| C4 | -1.782 | -0.161 | 1.257 | -0.001 | -0.011 | 0.016 |
| S5 | -1.083 | 1.456 | 1.675 | -0.028 | -0.050 | 0.011 |
| C6 | -0.555 | 1.984 | 0.015 | -1.436 | -3.165 | -0.479 |
| C7 | 0.396 | 1.063 | -0.640 | -0.006 | -0.063 | -0.020 |
| C8 | 0.255 | 0.149 | -1.635 | 0.036 | -0.009 | 0.013 |
| C9 | 1.533 | -0.478 | -1.792 | -0.006 | -0.012 | -0.023 |
| C10 | 2.345 | 0.101 | -0.878 | -0.006 | 0.002 | -0.003 |
| O11 | 1.674 | 1.046 | -0.166 | -0.039 | 0.012 | -0.001 |
| H12 | 0.703 | -0.348 | 1.960 | -0.005 | -0.030 | -0.014 |
| H13 | -0.367 | -3.077 | 0.377 | 0.013 | -0.017 | 0.001 |
| H14 | -2.409 | -0.425 | 2.112 | 0.003 | 0.000 | -0.009 |
| H15 | -2.455 | -0.062 | 0.405 | 0.004 | 0.001 | 0.007 |
| H16 | -1.439 | 2.089 | -0.612 | -0.024 | -0.055 | -0.007 |
| H17 | -0.146 | 2.890 | 0.145 | 1.510 | 3.344 | 0.492 |
| H18 | -0.649 | -0.051 | -2.184 | -0.011 | -0.006 | -0.006 |
| H19 | 1.804 | -1.252 | -2.488 | -0.002 | 0.008 | 0.008 |
| H20 | 3.378 | -0.035 | -0.617 | 0.015 | -0.002 | 0.001 |

# C#CC/C(O)=C/c1ccco1

| atom | x (Å) | y (Å) | z (Å) | Fx (eV/Å) | Fy (eV/Å) | Fz (eV/Å) |
| --- | --- | --- | --- | --- | --- | --- |
| C1 | 3.784 | -0.392 | 1.169 | 0.029 | -0.012 | 0.021 |
| C2 | 3.184 | -0.054 | 0.181 | 0.019 | 0.019 | -0.045 |
| C3 | 2.462 | 0.356 | -1.017 | 0.025 | -0.021 | 0.026 |
| C4 | 0.967 | 0.312 | -0.893 | 0.112 | -0.092 | 0.269 |
| O5 | 0.399 | 0.717 | -2.056 | 0.006 | 0.007 | -0.025 |
| C6 | 0.298 | -0.072 | 0.207 | 2.053 | -1.054 | 3.034 |
| C7 | -1.133 | -0.126 | 0.353 | 0.076 | -0.054 | 0.180 |
| C8 | -1.937 | -0.486 | 1.392 | -0.034 | 0.003 | -0.029 |
| C9 | -3.286 | -0.335 | 0.942 | 0.001 | 0.001 | 0.004 |
| C10 | -3.217 | 0.107 | -0.334 | -0.028 | 0.000 | -0.007 |
| O11 | -1.913 | 0.242 | -0.718 | 0.045 | 0.003 | -0.012 |
| H12 | 4.315 | -0.690 | 2.038 | 0.004 | 0.004 | -0.007 |
| H13 | 2.748 | 1.373 | -1.291 | 0.006 | 0.018 | -0.005 |
| H14 | 2.750 | -0.279 | -1.857 | 0.001 | -0.002 | -0.006 |
| H15 | -0.560 | 0.683 | -1.961 | -0.038 | 0.000 | -0.004 |
| H16 | 0.995 | -0.429 | 1.238 | -2.298 | 1.183 | -3.415 |
| H17 | -1.600 | -0.819 | 2.356 | 0.015 | -0.006 | 0.019 |
| H18 | -4.187 | -0.529 | 1.496 | 0.002 | 0.001 | -0.001 |
| H19 | -3.952 | 0.360 | -1.074 | 0.003 | 0.000 | 0.001 |

# C=CC/C=C\OP(=O)(O)O

| atom | x (Å) | y (Å) | z (Å) | Fx (eV/Å) | Fy (eV/Å) | Fz (eV/Å) |
| --- | --- | --- | --- | --- | --- | --- |
| C1 | 0.614 | 1.854 | 1.370 | 2.302 | -1.057 | -0.455 |
| C2 | -0.345 | 1.882 | 0.442 | 0.099 | -0.078 | -0.063 |
| C3 | -0.199 | 1.306 | -0.941 | -0.037 | -0.007 | -0.014 |
| C4 | -1.306 | 0.343 | -1.259 | 0.041 | -0.008 | 0.005 |
| C5 | -1.218 | -0.982 | -1.304 | -0.032 | 0.018 | -0.011 |
| O6 | -0.066 | -1.716 | -1.102 | 0.030 | -0.008 | 0.016 |
| P7 | 0.837 | -1.686 | 0.198 | -0.053 | -0.013 | 0.008 |
| O8 | 2.067 | -0.915 | 0.097 | 0.035 | -0.003 | -0.013 |
| O9 | 1.030 | -3.230 | 0.424 | -0.013 | 0.010 | -0.008 |
| O10 | -0.132 | -1.267 | 1.364 | 0.005 | 0.008 | -0.002 |
| H11 | 1.670 | 1.351 | 1.145 | -2.471 | 1.152 | 0.508 |
| H12 | 0.458 | 2.301 | 2.342 | 0.071 | -0.029 | 0.006 |
| H13 | -1.300 | 2.344 | 0.674 | 0.007 | 0.007 | 0.019 |
| H14 | 0.776 | 0.829 | -1.039 | -0.007 | 0.014 | 0.009 |
| H15 | -0.239 | 2.124 | -1.664 | 0.002 | 0.001 | -0.002 |
| H16 | -2.290 | 0.749 | -1.457 | -0.015 | 0.005 | -0.004 |
| H17 | -2.058 | -1.614 | -1.551 | 0.004 | 0.001 | 0.001 |
| H18 | 1.920 | -3.415 | 0.735 | 0.021 | -0.009 | 0.006 |
| H19 | -0.123 | -0.307 | 1.506 | 0.008 | -0.002 | -0.006 |